Calculated conformers of COc1ccc(/C(=C\CC#N)C2CC2)cc1 (gas phase, atoms numbered as in the SMILES, hydrogens last, ±0.004 eV)

{"conformer": "1", "shape": "C1-O2-C3-C4 0°; C5-C6-C7-C8 58°; C7-C8-C9-C10 -104°; C6-C7-C12-C13 84°", "relative_energy_ev": 0.000}
{"conformer": "2", "shape": "C1-O2-C3-C4 1°; C5-C6-C7-C8 127°; C7-C8-C9-C10 106°; C6-C7-C12-C13 -152°", "relative_energy_ev": 0.012}